Calculated geometry (gas phase, Å, at the energy minimum):

C=C/C=N\C#N, C4H4N2:

10
C=C/C=N\C#N
C 1.05 -1.12 -1.02
C 0.13 -0.51 -0.26
C 0.29 0.88 0.14
N -0.51 1.58 0.86
C -1.63 0.98 1.31
N -2.62 0.56 1.75
H 0.94 -2.15 -1.32
H 1.93 -0.59 -1.35
H -0.76 -1.03 0.09
H 1.18 1.39 -0.21

Rotational constants (GHz): 10.643, 2.175, 1.806

C=C/C=N/C(=C)C, C6H9N:

16
C=C/C=N/C(=C)C
C 0.60 2.45 -2.19
C 0.90 1.24 -1.72
C 0.20 0.66 -0.58
N 0.50 -0.50 -0.13
C -0.18 -0.97 1.01
C -0.24 -0.26 2.14
C -0.72 -2.35 0.86
H 1.12 2.88 -3.03
H -0.19 3.04 -1.74
H 1.68 0.63 -2.16
H -0.61 1.25 -0.13
H -0.72 -0.67 3.02
H 0.22 0.72 2.21
H 0.09 -3.04 0.59
H -1.19 -2.69 1.78
H -1.45 -2.39 0.05

Rotational constants (GHz): 7.637, 1.248, 1.126